# Enthalpies of isomers, computed (gas phase, 298.15 K, ±1.2 kJ/mol)

## C13H17NO3Si

isomer                                         ΔH relative to the lowest isomer listed (kJ/mol)
C[Si](C)(C)[C@@H]1C(=O)NC(=O)[C@@H]1Oc1ccccc1  0
C[Si](C)(C)[C@@H]1C(=O)NC(=O)[C@H]1Oc1ccccc1   1

## C8H11NO2

isomer                 ΔH relative to the lowest isomer listed (kJ/mol)
C=CC(=C)CO/C=C\C(N)=O  5
C=CC(=C)CO/C=C/C(N)=O  0

## C18H23N3S

isomer                                           ΔH relative to the lowest isomer listed (kJ/mol)
C(=N/[C@@]12CCCCC[C@H]1CSCC2)/c1cccc2cn[nH]c12   56
C(=N\[C@@]12CCCCC[C@H]1CSCC2)/c1cccc2cn[nH]c12   0
C(=N/[C@@]12CCCCC[C@@H]1CSCC2)/c1cccc2cn[nH]c12  66
C(=N\[C@@]12CCCCC[C@@H]1CSCC2)/c1cccc2cn[nH]c12  3